## Geometry and vibrations of N#C[C@H]1CC[C@H]1C(=O)O[C@H]1CCC[C@H]2CNCC[C@H]21, C15H22N2O2, calculated (isolated molecules, Å, at the energy minimum)

Frequencies (harmonic, cm-1): 24, 33, 61, 62, 94, 108, 147, 164, 182, 197, 222, 244, 287, 300, 315, 320, 345, 384, 411, 454, 485, 502, 525, 543, 569, 619, 622, 643, 682, 761, 777, 791, 817, 853, 860, 874, 900, 914, 916, 925, 948, 961, 962, 970, 1008, 1013, 1036, 1043, 1063, 1070, 1080, 1084, 1090, 1106, 1116, 1153, 1164, 1184, 1199, 1206, 1217, 1229, 1236, 1244, 1250, 1258, 1278, 1279, 1285, 1304, 1312, 1340, 1342, 1346, 1348, 1356, 1372, 1381, 1386, 1394, 1409, 1422, 1425, 1430, 1479, 1483, 1487, 1498, 1500, 1502, 1503, 1512, 1515, 1780, 2287, 2929, 2934, 3007, 3021, 3026, 3038, 3043, 3051, 3063, 3070, 3080, 3083, 3085, 3090, 3092, 3097, 3099, 3104, 3120, 3150, 3162, 3538
Zero-point energy: 943.0 kJ/mol
Entropy at 298.15 K (vibrations below 60 cm^-1 counted as 60): 553.6 J/(mol K)
Rotational constants (GHz): 0.776, 0.220, 0.189

41
N#C[C@H]1CC[C@H]1C(=O)O[C@H]1CCC[C@H]2CNCC[C@H]21
H 1.280 1.552 -0.955
H -3.311 3.251 -0.734
H -3.060 2.531 1.642
H 0.438 1.129 2.139
N -1.310 3.711 -1.078
C 2.377 -3.456 0.499
C -0.392 -0.104 0.595
C -2.071 2.132 1.405
O 0.047 -2.024 -1.255
N 0.690 -3.340 2.489
H -2.478 0.244 2.353
H 3.392 -3.579 0.872
H -1.571 4.489 -1.668
C 2.334 -2.296 -0.553
H -2.574 2.282 -2.021
H -0.867 0.485 -1.390
C 2.074 -4.448 -0.653
H 1.917 -3.232 -2.540
C -1.706 1.019 2.380
H -0.131 -0.446 2.682
C 2.525 -3.360 -1.651
H -1.678 1.400 3.401
C 1.456 -3.399 1.624
C -0.731 0.978 -0.422
C -0.361 0.393 2.025
H -0.225 2.640 -2.564
C -2.396 2.739 -1.035
H -2.851 0.866 -0.128
H -1.368 2.962 1.502
H 0.604 2.505 0.360
H -1.121 -0.912 0.503
O 0.915 -0.673 0.328
H 2.616 -5.388 -0.632
C -0.083 3.099 -1.572
H 1.006 -4.634 -0.730
H 3.574 -3.461 -1.922
H 3.096 -1.532 -0.424
C -2.071 1.631 -0.039
C 0.368 2.028 -0.592
C 0.970 -1.656 -0.571
H 0.679 3.871 -1.668